**Reaction thermochemistry (computed, gas phase, 298.15 K, from a machine-learned potential, ±3 kJ/mol)**

reaction                                                                                             reaction enthalpy (kJ/mol)
CC=C(C)c1ccc(N)cc1 + chlorine, ClCl ⇌ CC=C(C)c1ccc(N)cc1Cl + hydrogen chloride, Cl                   -124.2
CC=C(C)c1ccc(N)cc1 + hydrogen, [H][H] ⇌ CCC(C)c1ccc(N)cc1                                            -109.8
CC=C(C)c1ccc(N)cc1 + hydrogen bromide, Br ⇌ CC(Br)C(C)c1ccc(N)cc1                                    -65.9
CC=C(C)c1ccc(N)cc1 + bromine, BrBr ⇌ CC(Br)C(C)(Br)c1ccc(N)cc1                                       -113.8
CCC(C)=CCCO + water, O ⇌ CCC(C)(O)CCCO                                                               -47.7
CCC(C)=CCCO + 1,3-butadiene, C=CC=C ⇌ CCC1(C)CC=CCC1CCO                                              -148.7
CCC(C)=CCCO + bromine, BrBr ⇌ CCC(C)(Br)C(Br)CCO                                                     -122.5
CCC(C)=CCCO + methane, C ⇌ ethane, CC + CC(C)=CCCO                                                   8.5
CCC(C)=Cc1ccncc1 + methane, C ⇌ CC=Cc1ccncc1 + propane, CCC                                          16.2
CCC(C)=Cc1ccncc1 + bromine, BrBr ⇌ CCC(C)(Br)C(Br)c1ccncc1                                           -110.8
CCC(C)=Cc1ccncc1 + hydrogen chloride, Cl ⇌ CCC(C)C(Cl)c1ccncc1                                       -47.5
CCC(C)=Cc1ccncc1 + hydrogen bromide, Br ⇌ CCC(C)(Br)Cc1ccncc1                                        -68.6
CCC=C(C)C(C)C + hydrogen bromide, Br ⇌ CCCC(C)(Br)C(C)C                                              -75.0
CCC=C(C)C(C)C + bromine, BrBr ⇌ CCC(Br)C(C)(Br)C(C)C                                                 -126.1
CCC=C(C)C(C)C + chlorine, ClCl ⇌ CCC=C(CCl)C(C)C + hydrogen chloride, Cl                             -117.8
CCC=C(C)C(C)C + hydrogen chloride, Cl ⇌ CCC(Cl)C(C)C(C)C                                             -61.4
CCC=C(C)NC(C)=O + chlorine, ClCl ⇌ CCC=C(C)NC(=O)CCl + hydrogen chloride, Cl                         -115.0
CCC=C(C)NC(C)=O + water, O ⇌ acetic acid, CC(=O)O + CCC=C(C)N                                        2.8
CCC=C(C)NC(C)=O + hydrogen bromide, Br ⇌ CCCC(C)(Br)NC(C)=O                                          -67.4
CCC=C(C)NC(C)=O + hydrogen, [H][H] ⇌ CCCC(C)NC(C)=O                                                  -117.6
COC(=O)C(C)=CC(C)(C)C + methane, C ⇌ ethane, CC + COC(=O)C=CC(C)(C)C                                 3.7
COC(=O)C(C)=CC(C)(C)C + hydrogen bromide, Br ⇌ COC(=O)C(C)(Br)CC(C)(C)C                              -56.0
COC(=O)C(C)=CC(C)(C)C + bromine, BrBr ⇌ COC(=O)C(C)(Br)C(Br)C(C)(C)C                                 -88.3
COC(=O)C(C)=CC(C)(C)C + hydrogen chloride, Cl ⇌ COC(=O)C(C)C(Cl)C(C)(C)C                             -56.3
COC(=O)C(C)=CF + methane, C ⇌ CC(C)=CF + methyl formate, COC=O                                       38.1
COC(=O)C(C)=CF + hydrogen bromide, Br ⇌ COC(=O)C(C)C(F)Br                                            -55.7
COC(=O)C(C)=CF + hydrogen bromide, Br ⇌ COC(=O)C(C)(Br)CF                                            -49.5
COC(=O)C(C)=CF + water, O ⇌ COC(=O)C(C)C(O)F                                                         -77.0
COC(=O)C(C)=Cc1ccccc1 + nitric acid, O[N+](=O)[O-] ⇌ COC(=O)C(C)=Cc1ccc([N+](=O)[O-])cc1 + water, O  -126.0
COC(=O)C(C)=Cc1ccccc1 + chlorine, ClCl ⇌ CC(=Cc1ccccc1)C(=O)OCCl + hydrogen chloride, Cl             -113.4
COC(=O)C(C)=Cc1ccccc1 + hydrogen chloride, Cl ⇌ COC(=O)C(C)C(Cl)c1ccccc1                             -46.1
COC(=O)C(C)=Cc1ccccc1 + bromine, BrBr ⇌ COC(=O)C(C)(Br)C(Br)c1ccccc1                                 -94.0